# Conformers (computed, gas phase, atoms numbered as in the SMILES, hydrogens last, ±0.1 kcal/mol)

## C[C@@H](CN(C)C)OC(=O)CBr

conformer: shape | ΔE (kcal/mol)
1: C1-C2-C3-N4 178°; C2-C3-N4-C5 78°; C1-C2-O7-C8 144°; C2-O7-C8-O9 -13°; O7-C8-C10-Br11 -77° | 0.00
2: C1-C2-C3-N4 178°; C2-C3-N4-C5 74°; C1-C2-O7-C8 138°; C2-O7-C8-O9 -5°; O7-C8-C10-Br11 76° | 0.04
3: C1-C2-C3-N4 177°; C2-C3-N4-C5 74°; C1-C2-O7-C8 142°; C2-O7-C8-O9 -12°; O7-C8-C10-Br11 163° | 0.40
4: C1-C2-C3-N4 -74°; C2-C3-N4-C5 157°; C1-C2-O7-C8 157°; C2-O7-C8-O9 -5°; O7-C8-C10-Br11 -80° | 0.45
5: C1-C2-C3-N4 -58°; C2-C3-N4-C5 170°; C1-C2-O7-C8 83°; C2-O7-C8-O9 4°; O7-C8-C10-Br11 81° | 0.87

## O=C(Oc1ccc(/C=N\c2nnsn2)o1)[C@@H]1CCCCS1

1: O1-C2-O3-C4 5°; C2-O3-C4-C5 5°; C6-C7-C8-N9 -180°; C8-N9-C10-N11 -88°; O1-C2-C16-C17 36°; C2 on C16 axial | 0.00
2: O1-C2-O3-C4 -1°; C2-O3-C4-C5 6°; C6-C7-C8-N9 -176°; C8-N9-C10-N11 78°; O1-C2-C16-C17 80°; C2 on C16 axial | 0.56
3: O1-C2-O3-C4 2°; C2-O3-C4-C5 -6°; C6-C7-C8-N9 179°; C8-N9-C10-N11 89°; O1-C2-C16-C17 5°; C2 on C16 equatorial | 1.07
4: O1-C2-O3-C4 3°; C2-O3-C4-C5 7°; C6-C7-C8-N9 2°; C8-N9-C10-N11 85°; O1-C2-C16-C17 18°; C2 on C16 equatorial | 1.75
5: O1-C2-O3-C4 -9°; C2-O3-C4-C5 111°; C6-C7-C8-N9 179°; C8-N9-C10-N11 88°; O1-C2-C16-C17 -114°; C2 on C16 equatorial | 2.48

## CC(=O)O/C=C/S

1: C1-C2-O4-C5 -180°; C2-O4-C5-C6 179°; C5-C6-S7-H13 128° | 0.00
2: C1-C2-O4-C5 180°; C2-O4-C5-C6 180°; C5-C6-S7-H13 0° | 0.52
3: C1-C2-O4-C5 -180°; C2-O4-C5-C6 -1°; C5-C6-S7-H13 1° | 3.36
4: C1-C2-O4-C5 -179°; C2-O4-C5-C6 -1°; C5-C6-S7-H13 179° | 3.61
5: C1-C2-O4-C5 4°; C2-O4-C5-C6 -129°; C5-C6-S7-H13 2° | 7.21

## CC(=O)O/C=C\S

1: C1-C2-O4-C5 180°; C2-O4-C5-C6 -180°; C5-C6-S7-H13 0° | 0.00
2: C1-C2-O4-C5 -180°; C2-O4-C5-C6 180°; C5-C6-S7-H13 -179° | 0.74
3: C1-C2-O4-C5 -4°; C2-O4-C5-C6 144°; C5-C6-S7-H13 3° | 6.09
4: C1-C2-O4-C5 8°; C2-O4-C5-C6 -123°; C5-C6-S7-H13 174° | 7.64
5: C1-C2-O4-C5 6°; C2-O4-C5-C6 -109°; C5-C6-S7-H13 173° | 7.66

## N#Cc1ccc(C2=C[C@@H](B(O)O)C2)cc1

1: C5-C6-C7-C8 179°; C8-C9-B10-O11 31°; C9-B10-O11-H20 -3°; C9-B10-O12-H21 -178° | 0.00
2: C5-C6-C7-C8 179°; C8-C9-B10-O11 85°; C9-B10-O11-H20 -177°; C9-B10-O12-H21 -3° | 0.99
3: C5-C6-C7-C8 177°; C8-C9-B10-O11 31°; C9-B10-O11-H20 -4°; C9-B10-O12-H21 2° | 2.20
4: C5-C6-C7-C8 -179°; C8-C9-B10-O11 -87°; C9-B10-O11-H20 178°; C9-B10-O12-H21 -176° | 3.32

## CC(=O)[C@@H](C)Oc1nc(N(C)c2ccsn2)c[nH]1

1: C1-C2-C4-C5 -95°; C2-C4-O6-C7 70°; C4-O6-C7-N8 -6°; N8-C9-N10-C11 0°; C9-N10-C12-C13 179° | 0.00
2: C1-C2-C4-C5 -91°; C2-C4-O6-C7 67°; C4-O6-C7-N8 -5°; N8-C9-N10-C11 173°; C9-N10-C12-C13 32° | 0.31
3: C1-C2-C4-C5 94°; C2-C4-O6-C7 62°; C4-O6-C7-N8 -1°; N8-C9-N10-C11 152°; C9-N10-C12-C13 7° | 0.80
4: C1-C2-C4-C5 93°; C2-C4-O6-C7 64°; C4-O6-C7-N8 7°; N8-C9-N10-C11 0°; C9-N10-C12-C13 175° | 1.16
5: C1-C2-C4-C5 -165°; C2-C4-O6-C7 -63°; C4-O6-C7-N8 17°; N8-C9-N10-C11 177°; C9-N10-C12-C13 31° | 1.82